Bonds broken and formed (calculated, isolated molecules, 298.15 K, bond dissociation enthalpies in kJ/mol, machine-learned potential, ±2 kJ/mol)

COCCC(C)C(=O)OC + N -> COCN + COC(=O)C(C)C
Broken: C-C in COCCC(C)C(=O)OC 367.5, N-H in N 448.6
Formed: C-N in COCN 367.7, C-H in COC(=O)C(C)C 427.1
ΔH = 816.1 - 794.8 = 21.3 kJ/mol

COCCC(C)C1CC1 + F -> CC(CF)C1CC1 + COC
Broken: C-C in COCCC(C)C1CC1 364.8, F-H in F 570.3
Formed: C-F in CC(CF)C1CC1 474.6, C-H in COC 402.0
ΔH = 935.1 - 876.6 = 58.5 kJ/mol

COCCC(C)Cl + Cl -> CC(Cl)CCl + COC
Broken: C-C in COCCC(C)Cl 365.5, Cl-H in Cl 431.1
Formed: C-Cl in CC(Cl)CCl 351.5, C-H in COC 402.0
ΔH = 796.6 - 753.5 = 43.1 kJ/mol

COCCC(C)N=[N+]=[N-] + O -> CO + CC(CCO)N=[N+]=[N-]
Broken: C-O in COCCC(C)N=[N+]=[N-] 349.8, O-H in O 496.4
Formed: C-O in CO 384.1, O-H in CC(CCO)N=[N+]=[N-] 440.2
ΔH = 846.2 - 824.3 = 21.9 kJ/mol

COCCC(C)N[N+](=O)[O-] + CCl -> CC(C)N[N+](=O)[O-] + COCCCl
Broken: C-C in COCCC(C)N[N+](=O)[O-] 364.1, C-Cl in CCl 349.7
Formed: C-C in CC(C)N[N+](=O)[O-] 354.2, C-Cl in COCCCl 354.7
ΔH = 713.8 - 708.9 = 4.9 kJ/mol

COCCC(C)OS(=O)(=O)O + S -> COCCC(C)S + O=S(=O)(O)O
Broken: C-O in COCCC(C)OS(=O)(=O)O 408.6, S-H in S 380.5
Formed: C-S in COCCC(C)S 310.5, O-H in O=S(=O)(O)O 459.1
ΔH = 789.1 - 769.6 = 19.5 kJ/mol

COCCC(C)SC + N -> COCN + CSC(C)C
Broken: C-C in COCCC(C)SC 359.2, N-H in N 448.6
Formed: C-N in COCN 367.7, C-H in CSC(C)C 420.6
ΔH = 807.8 - 788.3 = 19.5 kJ/mol